## Conformers (computed, isolated molecules, atoms numbered as in the SMILES, hydrogens last, from a machine-learned potential, ±0.4 kJ/mol)

### C[Si](C)(CS)[C@@](CO)(Cc1occ2ccccc12)[C@@]1(S)NC[C@@H]1Br

conformer  shape                                                                                          energy above the lowest (kJ/mol)
1          C1-Si2-C4-S5 64°; Si2-C4-S5-H33 63°; C1-Si2-C6-C7 -25°; Si2-C6-C7-O8 172°; C6-C7-O8-H36 -91°   0.0
2          C1-Si2-C4-S5 -59°; Si2-C4-S5-H33 61°; C1-Si2-C6-C7 -41°; Si2-C6-C7-O8 180°; C6-C7-O8-H36 95°   4.0
3          C1-Si2-C4-S5 49°; Si2-C4-S5-H33 83°; C1-Si2-C6-C7 -43°; Si2-C6-C7-O8 -170°; C6-C7-O8-H36 -47°  5.5
4          C1-Si2-C4-S5 -174°; Si2-C4-S5-H33 52°; C1-Si2-C6-C7 53°; Si2-C6-C7-O8 160°; C6-C7-O8-H36 -82°  7.1
5          C1-Si2-C4-S5 160°; Si2-C4-S5-H33 170°; C1-Si2-C6-C7 -152°; Si2-C6-C7-O8 73°; C6-C7-O8-H36 85°  7.2

### C[Si](C)(CS)[C@@](CO)(Cc1occ2ccccc12)[C@@]1(S)NC[C@H]1Br

conformer  shape                                                                                                                            energy above the lowest (kJ/mol)
1          C1-Si2-C4-S5 -48°; Si2-C4-S5-H33 61°; C1-Si2-C6-C7 -155°; Si2-C6-C7-O8 -46°; C6-C7-O8-H36 -50°; hydrogen bond O8-H···N21 1.91 Å  0.0
2          C1-Si2-C4-S5 67°; Si2-C4-S5-H33 60°; C1-Si2-C6-C7 85°; Si2-C6-C7-O8 -52°; C6-C7-O8-H36 170°; hydrogen bond N21-H···O8 2.19 Å     6.2
3          C1-Si2-C4-S5 -154°; Si2-C4-S5-H33 -173°; C1-Si2-C6-C7 63°; Si2-C6-C7-O8 -168°; C6-C7-O8-H36 -75°                                 18.2
4          C1-Si2-C4-S5 55°; Si2-C4-S5-H33 -64°; C1-Si2-C6-C7 -101°; Si2-C6-C7-O8 61°; C6-C7-O8-H36 84°                                     19.2

### C[Si](C)(CS)[C@@](CO)(Cc1occ2ccccc12)[C@]1(S)NC[C@@H]1Br

conformer  shape                                                                                                                             energy above the lowest (kJ/mol)
1          C1-Si2-C4-S5 -60°; Si2-C4-S5-H33 -52°; C1-Si2-C6-C7 -36°; Si2-C6-C7-O8 178°; C6-C7-O8-H36 40°; hydrogen bond O8-H···N21 1.93 Å    0.0
2          C1-Si2-C4-S5 -157°; Si2-C4-S5-H33 -178°; C1-Si2-C6-C7 -33°; Si2-C6-C7-O8 -61°; C6-C7-O8-H36 -66°                                  19.1
3          C1-Si2-C4-S5 -48°; Si2-C4-S5-H33 33°; C1-Si2-C6-C7 -148°; Si2-C6-C7-O8 179°; C6-C7-O8-H36 -165°; hydrogen bond N21-H···O8 1.94 Å  20.4
4          C1-Si2-C4-S5 -64°; Si2-C4-S5-H33 57°; C1-Si2-C6-C7 72°; Si2-C6-C7-O8 -68°; C6-C7-O8-H36 -13°; hydrogen bond O8-H···N21 1.98 Å     25.4
5          C1-Si2-C4-S5 38°; Si2-C4-S5-H33 -63°; C1-Si2-C6-C7 -45°; Si2-C6-C7-O8 175°; C6-C7-O8-H36 -86°; hydrogen bond N21-H···O8 1.99 Å    28.9

### C[Si](C)(CS)[C@@]1(OC(F)(F)F)SCCCN1CNc1ccccc1

conformer  shape                                                                                                                                                                                      energy above the lowest (kJ/mol)
1          C1-Si2-C4-S5 72°; Si2-C4-S5-H33 61°; C1-Si2-C6-O7 -90°; Si2-C6-O7-C8 78°; C6-O7-C8-F9 -163°; Si2 on C6 equatorial; O7 on C6 axial; C17 on N16 equatorial; hydrogen bond N18-H···O7 2.07 Å  0.0
2          C1-Si2-C4-S5 149°; Si2-C4-S5-H33 56°; C1-Si2-C6-O7 17°; Si2-C6-O7-C8 79°; C6-O7-C8-F9 -40°; Si2 on C6 equatorial; O7 on C6 axial; C17 on N16 equatorial                                    4.4
3          C1-Si2-C4-S5 160°; Si2-C4-S5-H33 -51°; C1-Si2-C6-O7 -70°; Si2-C6-O7-C8 132°; C6-O7-C8-F9 -75°; Si2 on C6 equatorial; O7 on C6 axial; C17 on N16 equatorial                                 4.7
4          C1-Si2-C4-S5 -66°; Si2-C4-S5-H33 -59°; C1-Si2-C6-O7 57°; Si2-C6-O7-C8 -175°; C6-O7-C8-F9 -168°; Si2 on C6 equatorial; O7 on C6 axial; C17 on N16 equatorial                                9.3
5          C1-Si2-C4-S5 54°; Si2-C4-S5-H33 66°; C1-Si2-C6-O7 -81°; Si2-C6-O7-C8 -9°; C6-O7-C8-F9 174°; Si2 on C6 equatorial; O7 on C6 axial; C17 on N16 equatorial                                    13.5

### C[Si](C)(CS)[C@@H]1CCC[C@@H]1SC[C@@H]1NCC[C@@H]2C[C@@H]21

conformer  shape                                                                                               energy above the lowest (kJ/mol)
1          C1-Si2-C4-S5 -63°; Si2-C4-S5-H28 -58°; C1-Si2-C6-C7 -74°; C9-C10-S11-C12 68°; C10-S11-C12-C13 153°  0.0
2          C1-Si2-C4-S5 177°; Si2-C4-S5-H28 -58°; C1-Si2-C6-C7 153°; C9-C10-S11-C12 73°; C10-S11-C12-C13 99°   0.4
3          C1-Si2-C4-S5 55°; Si2-C4-S5-H28 -57°; C1-Si2-C6-C7 166°; C9-C10-S11-C12 -45°; C10-S11-C12-C13 145°  4.8
4          C1-Si2-C4-S5 56°; Si2-C4-S5-H28 -59°; C1-Si2-C6-C7 -47°; C9-C10-S11-C12 63°; C10-S11-C12-C13 156°   8.4
5          C1-Si2-C4-S5 -37°; Si2-C4-S5-H28 -175°; C1-Si2-C6-C7 78°; C9-C10-S11-C12 69°; C10-S11-C12-C13 100°  8.6

### C[Si](C)(CS)[C@@H]1CCOC[C@@H]1/C=N/O

conformer  shape                                                                                                                                            energy above the lowest (kJ/mol)
1          C1-Si2-C4-S5 -62°; Si2-C4-S5-H23 50°; C1-Si2-C6-C7 -70°; C10-C11-C12-N13 126°; C12-N13-O14-H33 177°; Si2 on C6 equatorial; C12 on C11 axial      0.0
2          C1-Si2-C4-S5 62°; Si2-C4-S5-H23 58°; C1-Si2-C6-C7 -70°; C10-C11-C12-N13 125°; C12-N13-O14-H33 178°; Si2 on C6 equatorial; C12 on C11 axial       4.2
3          C1-Si2-C4-S5 64°; Si2-C4-S5-H23 54°; C1-Si2-C6-C7 51°; C10-C11-C12-N13 124°; C12-N13-O14-H33 179°; Si2 on C6 equatorial; C12 on C11 axial        4.8
4          C1-Si2-C4-S5 -48°; Si2-C4-S5-H23 -179°; C1-Si2-C6-C7 47°; C10-C11-C12-N13 124°; C12-N13-O14-H33 178°; Si2 on C6 equatorial; C12 on C11 axial     5.6
5          C1-Si2-C4-S5 170°; Si2-C4-S5-H23 -177°; C1-Si2-C6-C7 -74°; C10-C11-C12-N13 -119°; C12-N13-O14-H33 -179°; Si2 on C6 equatorial; C12 on C11 axial  15.4